**Computed isomers (isolated molecules, 298.15 K)**

**C9H8N2S (±0.5 kcal/mol)**

isomer: relative enthalpy (kcal/mol)
- c1nc2c3c(ccc2s1)CCN3: 0.0
- N#Cc1cc(C2CC2)cc(S)n1: 31.8

**C19H29N2OP (±0.3 kcal/mol)**

- C=Cc1ccc(O[C@@]23CC[C@H](P(C)C)[C@@H]2NCNC3)c(CC)c1: 0.0
- C=Cc1ccc(O[C@@]23CC[C@H](P(C)C)[C@H]2NCNC3)c(CC)c1: 1.0
- C=Cc1ccc(O[C@@]23CC[C@@H](P(C)C)[C@@H]2NCNC3)c(CC)c1: 2.8
- C=Cc1ccc(O[C@@]23CC[C@@H](P(C)C)[C@H]2NCNC3)c(CC)c1: 3.9

**C10H11N3 (±0.6 kcal/mol)**

- c1nc2cn[nH]c2c2c1CCCC2: 0.0
- CN(C)c1cc2cnccc2cn1: 3.9
- c1cc2nn[nH]c2c2c1CCCC2: 6.6
- CN(C)c1cccc2nnccc12: 29.0

**C6H10S (±0.3 kcal/mol)**

- C1C[C@H]2CSC[C@@H]12: 0.0
- C=C(SC)C1CC1: 19.3

**C12H16FNO2 (±0.7 kcal/mol)**

- CC(C)(C)N[C@@H](C(=O)O)c1ccc(F)cc1: 0.0
- C[C@@H](Cc1ccc(F)cc1)OC(=O)CCN: 2.8
- CN(Cc1ccc(F)cc1)C(=O)CCCO: 10.5
- COC[C@@H](F)C(=O)NCCc1ccccc1: 15.1
- CO/C(CCF)=N/Cc1ccc(OC)cc1: 38.8
- COCC/N=C(\Cc1ccc(F)cc1)OC: 39.8
- COCC/C(=N\Cc1ccc(F)cc1)OC: 40.8
- C#C[C@@]12[C@@H](C)C[C@]1(N)[C@H](F)[C@@H](C(C)=O)[C@@H]2O: 62.2

**C11H13N5O3S (±0.3 kcal/mol)**

- N[C@@H]1C[C@H](S(N)(=O)=O)c2ncc3cnnc(CO)c3c21: 0.0
- N[C@@H]1C[C@@H](S(N)(=O)=O)c2ncc3cnnc(CO)c3c21: 2.7

**C15H11ClO2 (±0.8 kcal/mol)**

- O=C(O)c1cccc(/C=C/c2ccc(Cl)cc2)c1: 0.0
- Cc1ccc(C(=O)C(=O)c2ccc(Cl)cc2)cc1: 12.1
- O=C(Cc1ccccc1)C(=O)c1ccc(Cl)cc1: 14.8
- C=C/C=C(/C(=O)c1ccco1)c1ccc(Cl)cc1: 48.2

**C10H21N2P (±0.2 kcal/mol)**

- CP(C)[C@@H]1CN[C@@H]2CCCN[C@@]21C: 0.0
- CP(C)[C@@H]1CN[C@H]2CCCN[C@]21C: 1.0
- CP(C)[C@@H]1CN[C@@H]2CCCN[C@]21C: 4.2
- CP(C)[C@@H]1CN[C@H]2CCCN[C@@]21C: 4.4